Relaxed molecules, calculated positions (Å). Atoms in the order of the SMILES, hydrogens last

atom x y z
C1 -4.061 -5.289 -3.734
C2 -3.710 -4.455 -2.590
C3 -3.412 -3.761 -1.644
C4 -3.087 -2.964 -0.514
C5 -2.167 -1.977 -0.530
C6 -1.850 -1.180 0.627
C7 -0.924 -0.198 0.625
C8 -0.609 0.594 1.789
C9 0.288 1.589 1.812
O10 0.934 1.985 0.676
C11 2.168 2.571 0.827
C12 2.551 3.471 -0.161
C13 3.798 4.075 -0.086
C14 4.659 3.788 0.971
C15 4.267 2.881 1.946
C16 3.021 2.261 1.880
H17 -3.241 -5.329 -4.449
H18 -4.284 -6.305 -3.415
H19 -4.938 -4.895 -4.244
H20 -3.620 -3.176 0.406
H21 -1.635 -1.765 -1.450
H22 -2.394 -1.394 1.542
H23 -0.381 0.019 -0.287
H24 -1.133 0.388 2.713
H25 0.509 2.164 2.702
H26 1.867 3.684 -0.969
H27 4.096 4.776 -0.852
H28 5.627 4.263 1.027
H29 4.933 2.641 2.762
H30 2.730 1.532 2.622

SMILES: CC#C/C=C/C=C/C=C\Oc1ccccc1


atom x y z
O1 2.515 -0.887 2.586
B2 2.340 -0.103 1.480
O3 3.290 0.733 0.965
C4 0.966 -0.170 0.770
C5 -0.125 -0.938 1.123
C6 -1.228 -0.761 0.262
C7 -0.984 0.141 -0.753
B8 -1.955 0.581 -1.874
O9 -1.516 1.502 -2.782
O10 -3.199 0.015 -1.886
S11 0.607 0.759 -0.623
H12 3.373 -0.816 3.003
H13 4.123 0.750 1.435
H14 -0.113 -1.599 1.977
H15 -2.175 -1.270 0.368
H16 -2.147 1.746 -3.459
H17 -3.776 0.315 -2.589

SMILES: OB(O)c1ccc(B(O)O)s1